**Conformers, calculated (gas phase, atoms numbered as in the SMILES, hydrogens last, ±0.4 kJ/mol)**

C[S@](=O)C1=C[C@@H]1[S@](C)=O

| conformer | shape | ΔE (kJ/mol) |
| --- | --- | --- |
| 1 | C1-S2-C4-C5 -116°; C5-C6-S7-C8 -146° | 0.0 |
| 2 | C1-S2-C4-C5 126°; C5-C6-S7-C8 -164° | 4.9 |
| 3 | C1-S2-C4-C5 21°; C5-C6-S7-C8 77° | 6.4 |

C[S@@](=O)C1=C[C@H]1[S@](C)=O

| conformer | shape | ΔE (kJ/mol) |
| --- | --- | --- |
| 1 | C1-S2-C4-C5 -132°; C5-C6-S7-C8 -113° | 0.0 |
| 2 | C1-S2-C4-C5 78°; C5-C6-S7-C8 147° | 2.5 |